# Bond dissociation enthalpy by substituent (computed, isolated molecules, 298.15 K, from a machine-learned potential, ±3 kJ/mol)

substituent	molecule	product	bond dissociation enthalpy (kJ/mol)
methoxy	COc1c[nH]c2cc(C(F)(F)F)ccc12	COc1c[nH]c2cc(C(F)(F)F)[c]cc12 + [H]	479
isopropyl	CC(C)c1c[nH]c2cc(C(F)(F)F)ccc12	CC(C)c1c[nH]c2cc(C(F)(F)F)[c]cc12 + [H]	478
bromo	FC(F)(F)c1ccc2c(Br)c[nH]c2c1	FC(F)(F)c1[c]cc2c(Br)c[nH]c2c1 + [H]	480
hydroxy	Oc1c[nH]c2cc(C(F)(F)F)ccc12	Oc1c[nH]c2cc(C(F)(F)F)[c]cc12 + [H]	479
methoxycarbonyl	COC(=O)c1c[nH]c2cc(C(F)(F)F)ccc12	COC(=O)c1c[nH]c2cc(C(F)(F)F)[c]cc12 + [H]	478
trifluoromethyl	FC(F)(F)c1ccc2c(C(F)(F)F)c[nH]c2c1	FC(F)(F)c1[c]cc2c(C(F)(F)F)c[nH]c2c1 + [H]	479
acetyl	CC(=O)c1c[nH]c2cc(C(F)(F)F)ccc12	CC(=O)c1c[nH]c2cc(C(F)(F)F)[c]cc12 + [H]	478
acetoxy	CC(=O)Oc1c[nH]c2cc(C(F)(F)F)ccc12	CC(=O)Oc1c[nH]c2cc(C(F)(F)F)[c]cc12 + [H]	479
H	FC(F)(F)c1ccc2cc[nH]c2c1	FC(F)(F)c1[c]cc2cc[nH]c2c1 + [H]	478
aminomethyl	NCc1c[nH]c2cc(C(F)(F)F)ccc12	NCc1c[nH]c2cc(C(F)(F)F)[c]cc12 + [H]	479
formyl	O=Cc1c[nH]c2cc(C(F)(F)F)ccc12	O=Cc1c[nH]c2cc(C(F)(F)F)[c]cc12 + [H]	479
chloro	FC(F)(F)c1ccc2c(Cl)c[nH]c2c1	FC(F)(F)c1[c]cc2c(Cl)c[nH]c2c1 + [H]	479
methylthio	CSc1c[nH]c2cc(C(F)(F)F)ccc12	CSc1c[nH]c2cc(C(F)(F)F)[c]cc12 + [H]	479
ethyl	CCc1c[nH]c2cc(C(F)(F)F)ccc12	CCc1c[nH]c2cc(C(F)(F)F)[c]cc12 + [H]	478
hydroxymethyl	OCc1c[nH]c2cc(C(F)(F)F)ccc12	OCc1c[nH]c2cc(C(F)(F)F)[c]cc12 + [H]	479
tert-butyl	CC(C)(C)c1c[nH]c2cc(C(F)(F)F)ccc12	CC(C)(C)c1c[nH]c2cc(C(F)(F)F)[c]cc12 + [H]	478
methylsulfonyl	CS(=O)(=O)c1c[nH]c2cc(C(F)(F)F)ccc12	CS(=O)(=O)c1c[nH]c2cc(C(F)(F)F)[c]cc12 + [H]	480
amino	Nc1c[nH]c2cc(C(F)(F)F)ccc12	Nc1c[nH]c2cc(C(F)(F)F)[c]cc12 + [H]	479
ethynyl	C#Cc1c[nH]c2cc(C(F)(F)F)ccc12	C#Cc1c[nH]c2cc(C(F)(F)F)[c]cc12 + [H]	479
cyclopropyl	FC(F)(F)c1ccc2c(C3CC3)c[nH]c2c1	FC(F)(F)c1[c]cc2c(C3CC3)c[nH]c2c1 + [H]	478
vinyl	C=Cc1c[nH]c2cc(C(F)(F)F)ccc12	C=Cc1c[nH]c2cc(C(F)(F)F)[c]cc12 + [H]	478
mercapto	FC(F)(F)c1ccc2c(S)c[nH]c2c1	FC(F)(F)c1[c]cc2c(S)c[nH]c2c1 + [H]	479
nitro	O=[N+]([O-])c1c[nH]c2cc(C(F)(F)F)ccc12	O=[N+]([O-])c1c[nH]c2cc(C(F)(F)F)[c]cc12 + [H]	480
methyl	Cc1c[nH]c2cc(C(F)(F)F)ccc12	Cc1c[nH]c2cc(C(F)(F)F)[c]cc12 + [H]	479
cyano	N#Cc1c[nH]c2cc(C(F)(F)F)ccc12	N#Cc1c[nH]c2cc(C(F)(F)F)[c]cc12 + [H]	480
dimethylamino	CN(C)c1c[nH]c2cc(C(F)(F)F)ccc12	CN(C)c1c[nH]c2cc(C(F)(F)F)[c]cc12 + [H]	479
carboxy	O=C(O)c1c[nH]c2cc(C(F)(F)F)ccc12	O=C(O)c1c[nH]c2cc(C(F)(F)F)[c]cc12 + [H]	479
carbamoyl	NC(=O)c1c[nH]c2cc(C(F)(F)F)ccc12	NC(=O)c1c[nH]c2cc(C(F)(F)F)[c]cc12 + [H]	479
fluoro	Fc1c[nH]c2cc(C(F)(F)F)ccc12	Fc1c[nH]c2cc(C(F)(F)F)[c]cc12 + [H]	480
acetamido	CC(=O)Nc1c[nH]c2cc(C(F)(F)F)ccc12	CC(=O)Nc1c[nH]c2cc(C(F)(F)F)[c]cc12 + [H]	480

substituent	molecule	product	bond dissociation enthalpy (kJ/mol)
4-fluorophenyl	CC(C)(C)Cc1cccc(-c2ccc(F)cc2)c1	CC(C)(C)[CH]c1cccc(-c2ccc(F)cc2)c1 + [H]	383
carboxymethyl	CC(C)(C)Cc1cccc(CC(=O)O)c1	CC(C)(C)[CH]c1cccc(CC(=O)O)c1 + [H]	391
peroxycarboxy	CC(C)(C)Cc1cccc(C(=O)OO)c1	CC(C)(C)[CH]c1cccc(C(=O)OO)c1 + [H]	384
diazomethyl	CC(C)(C)Cc1cccc(C=[N+]=[N-])c1	CC(C)(C)[CH]c1cccc(C=[N+]=[N-])c1 + [H]	383
acetyl	CC(=O)c1cccc(CC(C)(C)C)c1	CC(=O)c1cccc([CH]C(C)(C)C)c1 + [H]	383
azido	CC(C)(C)Cc1cccc(N=[N+]=[N-])c1	CC(C)(C)[CH]c1cccc(N=[N+]=[N-])c1 + [H]	382
methoxy	COc1cccc(CC(C)(C)C)c1	COc1cccc([CH]C(C)(C)C)c1 + [H]	382
sulfooxy	CC(C)(C)Cc1cccc(OS(=O)(=O)O)c1	CC(C)(C)[CH]c1cccc(OS(=O)(=O)O)c1 + [H]	387
nitrooxy	CC(C)(C)Cc1cccc(O[N+](=O)[O-])c1	CC(C)(C)[CH]c1cccc(O[N+](=O)[O-])c1 + [H]	384
H	CC(C)(C)Cc1ccccc1	CC(C)(C)[CH]c1ccccc1 + [H]	383

substituent	molecule	product	bond dissociation enthalpy (kJ/mol)
ethyl	CCc1c[nH]c2ccccc12	CCc1[c][nH]c2ccccc12 + [H]	498
methylthio	CSc1c[nH]c2ccccc12	CSc1[c][nH]c2ccccc12 + [H]	502
carboxy	O=C(O)c1c[nH]c2ccccc12	O=C(O)c1[c][nH]c2ccccc12 + [H]	503
phenyl	c1ccc(-c2c[nH]c3ccccc23)cc1	[c]1[nH]c2ccccc2c1-c1ccccc1 + [H]	499
methoxy	COc1c[nH]c2ccccc12	COc1[c][nH]c2ccccc12 + [H]	478
hydroxy	Oc1c[nH]c2ccccc12	Oc1[c][nH]c2ccccc12 + [H]	470
fluoro	Fc1c[nH]c2ccccc12	Fc1[c][nH]c2ccccc12 + [H]	506
chloro	Clc1c[nH]c2ccccc12	Clc1[c][nH]c2ccccc12 + [H]	506
H	c1ccc2[nH]ccc2c1	[c]1cc2ccccc2[nH]1 + [H]	498
formyl	O=Cc1c[nH]c2ccccc12	O=Cc1[c][nH]c2ccccc12 + [H]	500
mercapto	Sc1c[nH]c2ccccc12	Sc1[c][nH]c2ccccc12 + [H]	496
methoxycarbonyl	COC(=O)c1c[nH]c2ccccc12	COC(=O)c1[c][nH]c2ccccc12 + [H]	503
vinyl	C=Cc1c[nH]c2ccccc12	C=Cc1[c][nH]c2ccccc12 + [H]	499
nitro	O=[N+]([O-])c1c[nH]c2ccccc12	O=[N+]([O-])c1[c][nH]c2ccccc12 + [H]	510
acetoxy	CC(=O)Oc1c[nH]c2ccccc12	CC(=O)Oc1[c][nH]c2ccccc12 + [H]	502
cyclopropyl	c1ccc2c(C3CC3)c[nH]c2c1	[c]1[nH]c2ccccc2c1C1CC1 + [H]	498
tert-butyl	CC(C)(C)c1c[nH]c2ccccc12	CC(C)(C)c1[c][nH]c2ccccc12 + [H]	496
methylsulfonyl	CS(=O)(=O)c1c[nH]c2ccccc12	CS(=O)(=O)c1[c][nH]c2ccccc12 + [H]	508
ethynyl	C#Cc1c[nH]c2ccccc12	C#Cc1[c][nH]c2ccccc12 + [H]	502
aminomethyl	NCc1c[nH]c2ccccc12	NCc1[c][nH]c2ccccc12 + [H]	498
acetamido	CC(=O)Nc1c[nH]c2ccccc12	CC(=O)Nc1[c][nH]c2ccccc12 + [H]	489
cyano	N#Cc1c[nH]c2ccccc12	N#Cc1[c][nH]c2ccccc12 + [H]	505
isopropyl	CC(C)c1c[nH]c2ccccc12	CC(C)c1[c][nH]c2ccccc12 + [H]	498
dimethylamino	CN(C)c1c[nH]c2ccccc12	CN(C)c1[c][nH]c2ccccc12 + [H]	459
hydroxymethyl	OCc1c[nH]c2ccccc12	OCc1[c][nH]c2ccccc12 + [H]	499
carbamoyl	NC(=O)c1c[nH]c2ccccc12	NC(=O)c1[c][nH]c2ccccc12 + [H]	496
methyl	Cc1c[nH]c2ccccc12	Cc1[c][nH]c2ccccc12 + [H]	498
benzyl	c1ccc(Cc2c[nH]c3ccccc23)cc1	[c]1[nH]c2ccccc2c1Cc1ccccc1 + [H]	499
acetyl	CC(=O)c1c[nH]c2ccccc12	CC(=O)c1[c][nH]c2ccccc12 + [H]	497
trifluoromethyl	FC(F)(F)c1c[nH]c2ccccc12	FC(F)(F)c1[c][nH]c2ccccc12 + [H]	505
amino	Nc1c[nH]c2ccccc12	Nc1[c][nH]c2ccccc12 + [H]	462